# Bond lengths and angles (computed, isolated molecules, atoms numbered as in the SMILES, hydrogens last)

## c1ccc(CS[C@H]2CNCC[C@@H]3CNCC[C@@H]3C2)cc1

bond	length (Å)
C1:C2	1.389
C2:C3	1.393
C3:C4	1.392
C4-C5	1.502
C5-S6	1.815
S6-C7	1.825
C7-C8	1.540
C8-N9	1.453
N9-C10	1.454
C10-C11	1.526
C11-C12	1.537
C12-C13	1.528
C13-N14	1.457
N14-C15	1.457
C15-C16	1.521
C16-C17	1.530
C17-C18	1.536
C4:C19	1.396
C19:C20	1.388
C20:C1	1.394
C18-C7	1.534
C17-C12	1.541

angle	value (degrees)
C2-C1-C20	119.6
C1-C2-C3	120.0
C2-C3-C4	120.7
C3-C4-C5	120.4
C3-C4-C19	118.9
C5-C4-C19	120.7
C4-C5-S6	115.9
C5-S6-C7	104.1
S6-C7-C8	110.3
S6-C7-C18	113.8
C8-C7-C18	113.6
C7-C8-N9	113.1
C8-N9-C10	115.9
N9-C10-C11	112.8

## CCOc1cccc(/C(C=O)=C/c2cn[nH]n2)c1

bond	length (Å)
C1-C2	1.508
C2-O3	1.422
O3-C4	1.358
C4:C5	1.397
C5:C6	1.383
C6:C7	1.393
C7:C8	1.393
C8-C9	1.480
C9-C10	1.486
C10=O11	1.214
C9=C12	1.353
C12-C13	1.454
C13:C14	1.408
C14:N15	1.329
N15:N16	1.322
N16:N17	1.318
C8:C18	1.401
C18:C4	1.390
N17:C13	1.342

angle	value (degrees)
C1-C2-O3	107.3
C2-O3-C4	117.3
O3-C4-C5	115.7
O3-C4-C18	124.0
C5-C4-C18	120.3
C4-C5-C6	119.6
C5-C6-C7	120.6
C6-C7-C8	120.0
C7-C8-C9	120.0
C7-C8-C18	119.6
C9-C8-C18	120.4
C8-C9-C10	119.3
C8-C9-C12	119.4
C10-C9-C12	121.2

## CCOc1cccc(/C(C=O)=C\c2cn[nH]n2)c1

bond	length (Å)
C1-C2	1.508
C2-O3	1.422
O3-C4	1.357
C4:C5	1.397
C5:C6	1.384
C6:C7	1.393
C7:C8	1.391
C8-C9	1.478
C9-C10	1.480
C10=O11	1.210
C9=C12	1.348
C12-C13	1.450
C13:C14	1.411
C14:N15	1.329
N15:N16	1.325
N16:N17	1.316
C8:C18	1.398
C18:C4	1.392
N17:C13	1.342

angle	value (degrees)
C1-C2-O3	107.3
C2-O3-C4	117.3
O3-C4-C5	115.8
O3-C4-C18	124.2
C5-C4-C18	120.0
C4-C5-C6	119.8
C5-C6-C7	120.6
C6-C7-C8	119.6
C7-C8-C9	120.1
C7-C8-C18	120.2
C9-C8-C18	119.7
C8-C9-C10	118.8
C8-C9-C12	125.5
C10-C9-C12	115.6